Bond dissociation enthalpies (computed, isolated molecules, 298.15 K, some bonds left out, machine-learned potential, ±0.5 kcal/mol):

**CC(C)(C)COC(=O)C(O)C(C)(C)C**

bond: radicals formed | bond dissociation enthalpy (kcal/mol)
- O-H: CC(C)(C)COC(=O)C([O])C(C)(C)C + [H] | 108.9
- C-H: [CH2]C(C)(C)COC(=O)C(O)C(C)(C)C + [H] | 102.6
- C-H: [CH2]C(C)(C)C(O)C(=O)OCC(C)(C)C + [H] | 102.5
- C-O: CC(C)(C)C[O] + CC(C)(C)C(O)[C]=O | 100.2
- C-H: CC(C)(C)[CH]OC(=O)C(O)C(C)(C)C + [H] | 99.3
- C-O: CC(C)(C)[CH]C(=O)OCC(C)(C)C + [OH] | 90.9
- C-C: CC(C)(C)CO[C]=O + CC(C)(C)[CH]O | 90.4
- C-C: C[C](C)C + [CH2]OC(=O)C(O)C(C)(C)C | 88.7
- C-C: [CH3] + C[C](C)COC(=O)C(O)C(C)(C)C | 87.8
- C-C: C[C](C)C(O)C(=O)OCC(C)(C)C + [CH3] | 86.8
- C-H: CC(C)(C)COC(=O)[C](O)C(C)(C)C + [H] | 84.6
- C-C: CC(C)(C)COC(=O)[CH]O + C[C](C)C | 72.9

**CC1CC(F)OC1=O**

- C-F: CC1C[CH]OC1=O + [F] | 117.9
- C-H: [CH2]C1CC(F)OC1=O + [H] | 102.5
- C-H: CC1C[C](F)OC1=O + [H] | 101.9
- C-H: CC1[CH]C(F)OC1=O + [H] | 101.5
- C-H: C[C]1CC(F)OC1=O + [H] | 91.2
- C-C: [CH3] + O=C1[CH]CC(F)O1 | 85.9